Reaction thermochemistry (computed, isolated molecules, 298.15 K, machine-learned potential, ±3 kJ/mol)

reaction                                                                                           type                                                            ΔH (kJ/mol)
CC (ethane) + COc1cc(C#N)[nH]c1F → CCOc1cc(C#N)[nH]c1F + C (methane)                               reverse of the exchange of groups with methane                  -26
CCOc1c(F)[nH]c(C#N)c1[N+](=O)[O-] + O (water) → CCOc1cc(C#N)[nH]c1F + O[N+](=O)[O-] (nitric acid)  reverse of the nitration of the aromatic ring with nitric acid  94